## Conformers (computed, isolated molecules, atoms numbered as in the SMILES, hydrogens last, machine-learned potential, ±0.4 kJ/mol)

### COC(=O)[C@@H]1CC[C@@H](C(=O)O)[C@H](SC)C1

conformer	shape	energy above the lowest (kJ/mol)
1	C1-O2-C3-O4 1°; O2-C3-C5-C6 -165°; C7-C8-C9-O10 85°; C8-C9-O11-H25 177°; C8-C12-S13-C14 114°; C3 on C5 equatorial; C9 on C8 equatorial; S13 on C12 equatorial	0.0
2	C1-O2-C3-O4 1°; O2-C3-C5-C6 -162°; C7-C8-C9-O10 58°; C8-C9-O11-H25 -179°; C8-C12-S13-C14 -57°; C3 on C5 equatorial; C9 on C8 equatorial; S13 on C12 equatorial	0.2
3	C1-O2-C3-O4 1°; O2-C3-C5-C6 -156°; C7-C8-C9-O10 -114°; C8-C9-O11-H25 179°; C8-C12-S13-C14 -53°; C3 on C5 equatorial; C9 on C8 equatorial; S13 on C12 equatorial	0.5
4	C1-O2-C3-O4 1°; O2-C3-C5-C6 -163°; C7-C8-C9-O10 71°; C8-C9-O11-H25 178°; C8-C12-S13-C14 154°; C3 on C5 equatorial; C9 on C8 equatorial; S13 on C12 equatorial	0.8
5	C1-O2-C3-O4 1°; O2-C3-C5-C6 -166°; C7-C8-C9-O10 -105°; C8-C9-O11-H25 -179°; C8-C12-S13-C14 161°; C3 on C5 equatorial; C9 on C8 equatorial; S13 on C12 equatorial	3.7

### COC(=O)[C@@H]1CC[C@H](C(=O)O)[C@@H](SC)C1

conformer	shape	energy above the lowest (kJ/mol)
1	C1-O2-C3-O4 -1°; O2-C3-C5-C6 168°; C7-C8-C9-O10 -75°; C8-C9-O11-H25 -178°; C8-C12-S13-C14 -152°; C3 on C5 axial; C9 on C8 equatorial; S13 on C12 equatorial	0.0
2	C1-O2-C3-O4 0°; O2-C3-C5-C6 170°; C7-C8-C9-O10 115°; C8-C9-O11-H25 -179°; C8-C12-S13-C14 54°; C3 on C5 axial; C9 on C8 equatorial; S13 on C12 equatorial	0.4
3	C1-O2-C3-O4 0°; O2-C3-C5-C6 -65°; C7-C8-C9-O10 -134°; C8-C9-O11-H25 177°; C8-C12-S13-C14 -164°; C3 on C5 equatorial; C9 on C8 axial; S13 on C12 axial	2.0
4	C1-O2-C3-O4 1°; O2-C3-C5-C6 -159°; C7-C8-C9-O10 -133°; C8-C9-O11-H25 178°; C8-C12-S13-C14 -74°; C3 on C5 equatorial; C9 on C8 axial; S13 on C12 axial	2.4
5	C1-O2-C3-O4 -1°; O2-C3-C5-C6 -79°; C7-C8-C9-O10 -138°; C8-C9-O11-H25 178°; C8-C12-S13-C14 -74°; C3 on C5 equatorial; C9 on C8 axial; S13 on C12 axial	3.1

### Cc1ccc(/C(O)=C/C(=O)CC(C)C)cc1

conformer	shape	energy above the lowest (kJ/mol)
1	C4-C5-C6-O7 -15°; C5-C6-O7-H22 179°; C6-C8-C9-O10 1°; C8-C9-C11-C12 -162°; C9-C11-C12-C13 67°; hydrogen bond O7-H···O10 1.62 Å	0.0
2	C4-C5-C6-O7 13°; C5-C6-O7-H22 -180°; C6-C8-C9-O10 0°; C8-C9-C11-C12 74°; C9-C11-C12-C13 -176°; hydrogen bond O7-H···O10 1.61 Å	0.2
3	C4-C5-C6-O7 -16°; C5-C6-O7-H22 179°; C6-C8-C9-O10 1°; C8-C9-C11-C12 93°; C9-C11-C12-C13 62°; hydrogen bond O7-H···O10 1.60 Å	3.8
4	C4-C5-C6-O7 15°; C5-C6-O7-H22 -180°; C6-C8-C9-O10 0°; C8-C9-C11-C12 97°; C9-C11-C12-C13 63°; hydrogen bond O7-H···O10 1.60 Å	4.1
5	C4-C5-C6-O7 -16°; C5-C6-O7-H22 180°; C6-C8-C9-O10 0°; C8-C9-C11-C12 169°; C9-C11-C12-C13 -60°; hydrogen bond O7-H···O10 1.62 Å	7.2

### C1CN[C@@H]2OC[C@@H]3NCC[C@@H]3C[C@@H]2C1

conformer	shape	energy above the lowest (kJ/mol)
1	O5 on C4 equatorial; C12 on C13 axial	0.0
2	O5 on C4 equatorial; C12 on C13 axial	5.8
3	differs in other angles	11.3
4	O5 on C4 axial; C12 on C13 equatorial	12.2
5	differs in other angles	13.5

### C1CN[C@@H]2OC[C@@H]3NCC[C@@H]3C[C@H]2C1

conformer	shape	energy above the lowest (kJ/mol)
1	O5 on C4 equatorial; C12 on C13 equatorial	0.0
2	O5 on C4 equatorial; C12 on C13 equatorial	17.2
3	O5 on C4 equatorial; C12 on C13 equatorial	21.6
4	O5 on C4 equatorial; C12 on C13 equatorial	24.0
5	differs in other angles	29.4

### C1CN[C@@H]2OC[C@@H]3NCC[C@H]3C[C@@H]2C1

conformer	shape	energy above the lowest (kJ/mol)
1	O5 on C4 axial; C12 on C13 equatorial	0.0
2	O5 on C4 equatorial; C12 on C13 axial	4.2
3	differs in other angles	4.9
4	O5 on C4 equatorial; C12 on C13 axial	11.2
5	differs in other angles	24.5